# Calculated conformers (isolated molecules, atoms numbered as in the SMILES, hydrogens last, ±0.1 kcal/mol)

## FC(F)c1ccc(CC[C@H]2CCCCOC2)cc1OC(F)(F)F

conformer: shape, relative energy (kcal/mol)
1: F1-C2-C4-C5 14°; C6-C7-C8-C9 116°; C7-C8-C9-C10 -58°; C8-C9-C10-C11 178°; C17-C18-O19-C20 -11°, 0.00
2: F1-C2-C4-C5 -13°; C6-C7-C8-C9 -117°; C7-C8-C9-C10 71°; C8-C9-C10-C11 -79°; C17-C18-O19-C20 -63°, 0.06
3: F1-C2-C4-C5 15°; C6-C7-C8-C9 -65°; C7-C8-C9-C10 -60°; C8-C9-C10-C11 177°; C17-C18-O19-C20 37°, 0.30
4: F1-C2-C4-C5 -17°; C6-C7-C8-C9 -93°; C7-C8-C9-C10 178°; C8-C9-C10-C11 -73°; C17-C18-O19-C20 -66°, 0.52
5: F1-C2-C4-C5 21°; C6-C7-C8-C9 -128°; C7-C8-C9-C10 71°; C8-C9-C10-C11 165°; C17-C18-O19-C20 -71°, 0.54

## FC(F)c1ccc(CCCc2ccccc2)cn1

1: F1-C2-C4-C5 61°; C6-C7-C8-C9 64°; C7-C8-C9-C10 62°; C8-C9-C10-C11 60°; C9-C10-C11-C12 -118°, 0.00
2: F1-C2-C4-C5 79°; C6-C7-C8-C9 -58°; C7-C8-C9-C10 -59°; C8-C9-C10-C11 -58°; C9-C10-C11-C12 116°, 0.03
3: F1-C2-C4-C5 80°; C6-C7-C8-C9 -110°; C7-C8-C9-C10 60°; C8-C9-C10-C11 59°; C9-C10-C11-C12 -120°, 0.23
4: F1-C2-C4-C5 67°; C6-C7-C8-C9 -114°; C7-C8-C9-C10 62°; C8-C9-C10-C11 61°; C9-C10-C11-C12 62°, 0.23
5: F1-C2-C4-C5 65°; C6-C7-C8-C9 86°; C7-C8-C9-C10 -176°; C8-C9-C10-C11 65°; C9-C10-C11-C12 -104°, 0.52

## FC(F)c1ccc(O[C@H]2CC[C@H]3C[C@H]32)cc1

1: F1-C2-C4-C5 -37°; C6-C7-O8-C9 178°; C7-O8-C9-C10 169°, 0.00
2: F1-C2-C4-C5 158°; C6-C7-O8-C9 178°; C7-O8-C9-C10 169°, 0.01
3: F1-C2-C4-C5 176°; C6-C7-O8-C9 -177°; C7-O8-C9-C10 75°, 0.50
4: F1-C2-C4-C5 -56°; C6-C7-O8-C9 2°; C7-O8-C9-C10 76°, 0.66
5: F1-C2-C4-C5 148°; C6-C7-O8-C9 -75°; C7-O8-C9-C10 177°, 1.98

## FC(F)c1ccc(O[C@H]2CC[C@@H]3C[C@@H]32)cc1

1: F1-C2-C4-C5 -134°; C6-C7-O8-C9 -180°; C7-O8-C9-C10 77°, 0.00
2: F1-C2-C4-C5 -26°; C6-C7-O8-C9 -2°; C7-O8-C9-C10 171°, 0.16
3: F1-C2-C4-C5 19°; C6-C7-O8-C9 1°; C7-O8-C9-C10 78°, 0.22
4: F1-C2-C4-C5 -32°; C6-C7-O8-C9 2°; C7-O8-C9-C10 170°, 3.87
5: F1-C2-C4-C5 -139°; C6-C7-O8-C9 102°; C7-O8-C9-C10 -49°, 3.90

## FC(F)c1ccc2ccc(N[C@H]3COC[C@H]4CCN[C@H]43)cc2c1

1: F1-C2-C4-C5 -56°; C9-C10-N11-C12 166°; C10-N11-C12-C13 91°; N11 on C12 equatorial; C17 on C16 equatorial; N19 on C20 axial, 0.00
2: F1-C2-C4-C5 -63°; C9-C10-N11-C12 167°; C10-N11-C12-C13 79°; hydrogen bond N11-H···N19 2.13 Å, 2.34
3: F1-C2-C4-C5 -57°; C9-C10-N11-C12 -164°; C10-N11-C12-C13 68°, 2.66
4: F1-C2-C4-C5 172°; C9-C10-N11-C12 -53°; C10-N11-C12-C13 163°, 3.38
5: F1-C2-C4-C5 178°; C9-C10-N11-C12 -51°; C10-N11-C12-C13 167°, 3.41

## FC(F)c1ccc2ccc(N[C@H]3COC[C@@H]4CCN[C@H]43)cc2c1

1: F1-C2-C4-C5 -56°; C9-C10-N11-C12 -156°; C10-N11-C12-C13 137°; N11 on C12 axial; C17 on C16 equatorial; N19 on C20 equatorial, 0.00
2: F1-C2-C4-C5 -168°; C9-C10-N11-C12 -157°; C10-N11-C12-C13 137°; N11 on C12 axial; C17 on C16 equatorial; N19 on C20 equatorial, 0.54
3: F1-C2-C4-C5 -170°; C9-C10-N11-C12 34°; C10-N11-C12-C13 131°; N11 on C12 axial; C17 on C16 equatorial; N19 on C20 equatorial, 1.26
4: F1-C2-C4-C5 -51°; C9-C10-N11-C12 -25°; C10-N11-C12-C13 170°; N11 on C12 axial; C17 on C16 equatorial; N19 on C20 equatorial, 3.43
5: F1-C2-C4-C5 60°; C9-C10-N11-C12 -22°; C10-N11-C12-C13 85°; hydrogen bond N11-H···N19 2.12 Å, 4.96